Bonds broken and formed, calculated (isolated molecules, 298.15 K, bond dissociation enthalpies in kcal/mol, ±0.5 kcal/mol)

CN(C)C1CCCC(CO)O1 + hydrogen sulfide, S → CN(C)C1CCCC(S)O1 + methanol, CO; broken C-C in CN(C)C1CCCC(CO)O1 86.6, S-H in hydrogen sulfide, S 90.9; formed C-S in CN(C)C1CCCC(S)O1 72.5, C-H in methanol, CO 96.0; ΔH 177.5 - 168.5 = 9.0 kcal/mol

CN(C)C1CCCC(O)O1 + ammonia, N → CN(C)C1CCCC(N)O1 + water, O; broken C-O in CN(C)C1CCCC(O)O1 99.2, N-H in ammonia, N 107.2; formed C-N in CN(C)C1CCCC(N)O1 89.8, O-H in water, O 118.6; ΔH 206.4 - 208.4 = -2.0 kcal/mol

CN(C)C1CCCC(S)O1 + methane, C → CC1CCCC(S)O1 + dimethylamine, CNC; broken C-N in CN(C)C1CCCC(S)O1 81.9, C-H in methane, C 104.7; formed C-C in CC1CCCC(S)O1 89.6, N-H in dimethylamine, CNC 93.8; ΔH 186.6 - 183.4 = 3.2 kcal/mol

COC(=O)C1CCCC(Br)O1 + hydrogen sulfide, S → methanethiol, CS + O=C(O)C1CCCC(Br)O1; broken C-O in COC(=O)C1CCCC(Br)O1 88.2, S-H in hydrogen sulfide, S 90.9; formed C-S in methanethiol, CS 74.4, O-H in O=C(O)C1CCCC(Br)O1 110.7; ΔH 179.1 - 185.1 = -6.0 kcal/mol